**Effects of one substituent (calculated, gas phase, 298.15 K, ±0.5 kcal/mol)**

Bond dissociation enthalpy:

| substituent | molecule | product | bond dissociation enthalpy (kcal/mol) |
| --- | --- | --- | --- |
| cyano | CC(CCC#N)N=[N+]=[N-] | CC(C[CH]C#N)N=[N+]=[N-] + [H] | 94.1 |
| H | CCC(C)N=[N+]=[N-] | [CH2]CC(C)N=[N+]=[N-] + [H] | 101.7 |
| cyclopropyl | CC(CCC1CC1)N=[N+]=[N-] | CC(C[CH]C1CC1)N=[N+]=[N-] + [H] | 97.4 |
| amino | CC(CCN)N=[N+]=[N-] | CC(C[CH]N)N=[N+]=[N-] + [H] | 91.8 |
| methoxy | COCCC(C)N=[N+]=[N-] | CO[CH]CC(C)N=[N+]=[N-] + [H] | 94.1 |
| carboxy | CC(CCC(=O)O)N=[N+]=[N-] | CC(C[CH]C(=O)O)N=[N+]=[N-] + [H] | 95.0 |
| ethyl | CCCCC(C)N=[N+]=[N-] | CC[CH]CC(C)N=[N+]=[N-] + [H] | 99.4 |
| dimethylamino | CC(CCN(C)C)N=[N+]=[N-] | CC(C[CH]N(C)C)N=[N+]=[N-] + [H] | 92.1 |

Deprotonation enthalpy:

| substituent | molecule | product | deprotonation enthalpy (kcal/mol) |
| --- | --- | --- | --- |
| fluoro | O=S(=O)(CF)NCS | O=S(=O)([CH-]F)NCS | 362.3 |
| methyl | CCS(=O)(=O)NCS | C[CH-]S(=O)(=O)NCS | 366.7 |
| tert-butyl | CC(C)(C)CS(=O)(=O)NCS | CC(C)(C)[CH-]S(=O)(=O)NCS | 359.4 |
| methoxycarbonyl | COC(=O)CS(=O)(=O)NCS | COC(=O)[CH-]S(=O)(=O)NCS | 337.8 |
| methylsulfonyl | CS(=O)(=O)CS(=O)(=O)NCS | CS(=O)(=O)[CH-]S(=O)(=O)NCS | 334.3 |
| carboxy | O=C(O)CS(=O)(=O)NCS | O=C(O)[CH-]S(=O)(=O)NCS | 332.9 |
| hydroxy | O=S(=O)(CO)NCS | O=S(=O)([CH-]O)NCS | 366.3 |
| carbamoyl | NC(=O)CS(=O)(=O)NCS | NC(=O)[CH-]S(=O)(=O)NCS | 341.0 |
| H | CS(=O)(=O)NCS | [CH2-]S(=O)(=O)NCS | 360.6 |
| methylthio | CSCS(=O)(=O)NCS | CS[CH-]S(=O)(=O)NCS | 351.1 |
| chloro | O=S(=O)(CCl)NCS | O=S(=O)([CH-]Cl)NCS | 352.8 |
| mercapto | O=S(=O)(CS)NCS | O=S(=O)([CH-]S)NCS | 351.6 |

Proton affinity:

| substituent | molecule | product | proton affinity (kcal/mol) |
| --- | --- | --- | --- |
| ethyl | CCCSSCS(C)(=O)=O | CCCS[SH+]CS(C)(=O)=O | 190.0 |
| dihydroxyboryl | CS(=O)(=O)CSSCB(O)O | CS(=O)(=O)C[SH+]SCB(O)O | 187.3 |
| hydroxymethyl | CS(=O)(=O)CSSCCO | CS(=O)(=O)C[SH+]SCCO | 186.2 |
| H | CSSCS(C)(=O)=O | CS[SH+]CS(C)(=O)=O | 187.3 |
| propynyl | CC#CCSSCS(C)(=O)=O | CC#CCS[SH+]CS(C)(=O)=O | 193.9 |
| carboxy | CS(=O)(=O)CSSCC(=O)O | CS(=O)(=O)C[SH+]SCC(=O)O | 186.9 |